Conformers of O/N=C/C=C/Oc1ccccc1, calculated (isolated molecules, atoms numbered as in the SMILES, hydrogens last, machine-learned potential, ±0.1 kcal/mol)

conformer: shape, ΔE (kcal/mol)
- 1: H13-O1-N2-C3 179°; N2-C3-C4-C5 179°; C4-C5-O6-C7 -157°; C5-O6-C7-C8 31°, 0.00
- 2: H13-O1-N2-C3 -180°; N2-C3-C4-C5 180°; C4-C5-O6-C7 0°; C5-O6-C7-C8 91°, 0.28
- 3: H13-O1-N2-C3 176°; N2-C3-C4-C5 -26°; C4-C5-O6-C7 -160°; C5-O6-C7-C8 30°, 2.76
- 4: H13-O1-N2-C3 -180°; N2-C3-C4-C5 5°; C4-C5-O6-C7 158°; C5-O6-C7-C8 -31°, 2.77